Geometry and vibrations (calculated, isolated molecules, Å, at the energy minimum):

**C=C[C@@H](C[C@@H](C=C)C1CCC1)[N+](=O)[O-], C11H17NO2**

Harmonic vibrations (cm^-1): 30, 45, 54, 68, 70, 87, 98, 139, 169, 237, 248, 259, 309, 326, 397, 415, 445, 474, 525, 619, 640, 682, 717, 776, 787, 809, 859, 898, 910, 939, 946, 957, 960, 961, 986, 996, 1019, 1020, 1032, 1061, 1102, 1126, 1137, 1180, 1193, 1209, 1227, 1250, 1259, 1262, 1273, 1282, 1292, 1306, 1314, 1321, 1326, 1361, 1379, 1399, 1407, 1463, 1465, 1478, 1483, 1490, 1517, 1611, 1691, 1695, 3013, 3032, 3044, 3052, 3057, 3069, 3096, 3114, 3119, 3124, 3129, 3134, 3144, 3150, 3176, 3236, 3245
Zero-point energy: 166.4 kcal/mol
Entropy at 298.15 K (vibrations below 60 cm^-1 counted as 60): 519.8 J/(mol K)
Rotational constants (GHz): 1.027, 0.403, 0.377

31
C=C[C@@H](C[C@@H](C=C)C1CCC1)[N+](=O)[O-]
C 1.803 -3.763 -1.430
C 1.952 -2.458 -1.216
C 0.801 -1.505 -1.214
C 0.654 -0.762 0.106
C -0.507 0.237 0.123
C -1.828 -0.463 0.017
C -2.665 -0.357 -1.015
C -0.444 1.079 1.387
C 0.760 2.031 1.580
C -0.216 3.065 2.184
C -1.374 2.307 1.497
N 1.033 -0.479 -2.302
O 0.234 -0.440 -3.223
O 2.004 0.252 -2.180
H 0.833 -4.191 -1.644
H 2.648 -4.434 -1.395
H 2.925 -2.031 -1.009
H -0.124 -1.997 -1.502
H 0.505 -1.516 0.883
H 1.591 -0.247 0.321
H -0.402 0.916 -0.731
H -2.097 -1.096 0.859
H -2.420 0.257 -1.872
H -3.608 -0.884 -1.031
H -0.561 0.438 2.265
H 1.143 2.363 0.613
H 1.591 1.692 2.193
H -0.270 2.970 3.267
H -0.069 4.110 1.926
H -1.581 2.714 0.506
H -2.311 2.195 2.037

**[SiH3][C@H](Cl)CCCc1ccccc1, C10H15ClSi**

Harmonic vibrations (cm^-1): 20, 33, 48, 102, 120, 148, 180, 219, 234, 318, 349, 378, 412, 456, 491, 548, 587, 628, 633, 683, 712, 752, 764, 818, 825, 861, 884, 924, 937, 956, 961, 967, 988, 1006, 1010, 1021, 1050, 1055, 1103, 1121, 1165, 1174, 1180, 1198, 1202, 1232, 1269, 1326, 1331, 1352, 1373, 1391, 1398, 1476, 1486, 1491, 1502, 1534, 1632, 1654, 2244, 2266, 2276, 3022, 3040, 3045, 3069, 3082, 3092, 3096, 3165, 3169, 3185, 3195, 3206
Zero-point energy: 138.4 kcal/mol
Entropy at 298.15 K (vibrations below 60 cm^-1 counted as 60): 476.2 J/(mol K)
Rotational constants (GHz): 1.213, 0.373, 0.328

27
[SiH3][C@H](Cl)CCCc1ccccc1
Si -3.534 -0.530 0.027
C -2.079 0.445 0.717
Cl -2.759 1.620 1.911
C -1.274 1.166 -0.354
C -0.116 2.012 0.170
C 0.893 1.230 1.015
C 1.471 0.041 0.294
C 1.263 -1.257 0.757
C 1.772 -2.355 0.069
C 2.500 -2.168 -1.098
C 2.722 -0.876 -1.568
C 2.212 0.215 -0.877
H -4.421 0.399 -0.695
H -4.263 -1.185 1.126
H -3.016 -1.551 -0.908
H -1.434 -0.211 1.300
H -1.943 1.798 -0.942
H -0.884 0.396 -1.027
H 0.396 2.453 -0.688
H -0.509 2.838 0.762
H 1.698 1.907 1.307
H 0.420 0.898 1.941
H 0.704 -1.411 1.672
H 1.600 -3.353 0.447
H 2.895 -3.018 -1.637
H 3.295 -0.721 -2.472
H 2.393 1.216 -1.249